## Vibrations, calculated (isolated molecules, harmonic)

### FC(F)(F)[C@@]1(SCCc2ccccc2)CCCCS1, C14H17F3S2

Harmonic vibrations (cm^-1): 19, 39, 52, 67, 77, 106, 122, 149, 171, 188, 209, 242, 263, 282, 296, 344, 351, 361, 379, 391, 409, 412, 482, 500, 542, 556, 572, 585, 628, 687, 692, 711, 721, 762, 766, 771, 841, 859, 862, 883, 900, 923, 934, 945, 986, 991, 999, 1004, 1018, 1027, 1050, 1075, 1084, 1096, 1122, 1147, 1170, 1174, 1187, 1199, 1200, 1215, 1232, 1235, 1276, 1285, 1301, 1309, 1334, 1336, 1359, 1369, 1378, 1386, 1404, 1465, 1473, 1482, 1487, 1491, 1493, 1499, 1533, 1632, 1653, 3029, 3039, 3047, 3050, 3053, 3072, 3077, 3087, 3092, 3101, 3112, 3132, 3163, 3176, 3186, 3194, 3206
Zero-point energy: 754 kJ/mol
Entropy at 298.15 K (vibrations below 60 cm^-1 counted as 60): 571.4 J/(mol K)
Rotational constants (GHz): 0.550, 0.232, 0.200

### CC(=O)N[C@@H]1C[C@@H]1c1ccccc1, C11H13NO

Harmonic vibrations (cm^-1): 27, 40, 56, 85, 120, 136, 203, 257, 332, 364, 406, 415, 421, 472, 522, 598, 619, 627, 683, 714, 743, 784, 831, 855, 866, 930, 938, 980, 994, 1008, 1010, 1019, 1046, 1050, 1060, 1078, 1085, 1106, 1129, 1172, 1185, 1200, 1222, 1257, 1290, 1318, 1356, 1395, 1404, 1415, 1479, 1480, 1492, 1498, 1537, 1542, 1628, 1654, 1746, 3056, 3140, 3140, 3149, 3157, 3174, 3181, 3184, 3190, 3197, 3206, 3235, 3664
Zero-point energy: 572 kJ/mol
Entropy at 298.15 K (vibrations below 60 cm^-1 counted as 60): 461.6 J/(mol K)
Rotational constants (GHz): 1.158, 0.652, 0.503